# Computed molecules in contact (gas phase, best geometry found, against the relaxed molecules far apart, machine-learned potential, ±0.4 kJ/mol)

pair: binding energy (kJ/mol); closest contact
N#CCCC=S with Br: 20.0; S···H 2.39 Å
O=C1CCC1 with Oc1ccccc1: 37.3; O···H 1.88 Å
C[C@@](N)(O)Cl with CN(C)C: 55.2; H···N 1.72 Å
CC(=O)SCS with CF: 12.9; H···F 2.26 Å